**Calculated conformers (gas phase, atoms numbered as in the SMILES, hydrogens last, ±0.4 kJ/mol)**

CO[C@H](CO)CS(C)(=O)=O

| conformer | shape | relative energy (kJ/mol) |
| --- | --- | --- |
| 1 | C1-O2-C3-C4 -93°; O2-C3-C4-O5 -57°; C3-C4-O5-H17 52°; O2-C3-C6-S7 -64°; C3-C6-S7-C8 85° | 0.0 |
| 2 | C1-O2-C3-C4 -55°; O2-C3-C4-O5 -44°; C3-C4-O5-H17 -79°; O2-C3-C6-S7 71°; C3-C6-S7-C8 -56°; hydrogen bond O5-H···O10 1.89 Å | 0.5 |
| 3 | C1-O2-C3-C4 -158°; O2-C3-C4-O5 -58°; C3-C4-O5-H17 57°; O2-C3-C6-S7 -149°; C3-C6-S7-C8 -174° | 5.9 |
| 4 | C1-O2-C3-C4 -78°; O2-C3-C4-O5 -71°; C3-C4-O5-H17 -87°; O2-C3-C6-S7 178°; C3-C6-S7-C8 169°; hydrogen bond O5-H···O10 2.05 Å | 5.9 |
| 5 | C1-O2-C3-C4 -158°; O2-C3-C4-O5 -65°; C3-C4-O5-H17 61°; O2-C3-C6-S7 -180°; C3-C6-S7-C8 -92° | 6.2 |

CC(=O)O/N=C/[N+](=O)[O-]

| conformer | shape | relative energy (kJ/mol) |
| --- | --- | --- |
| 1 | C1-C2-O4-N5 0°; C2-O4-N5-C6 -180°; N5-C6-N7-O8 0° | 0.0 |
| 2 | C1-C2-O4-N5 180°; C2-O4-N5-C6 180°; N5-C6-N7-O8 0° | 2.1 |
| 3 | C1-C2-O4-N5 168°; C2-O4-N5-C6 66°; N5-C6-N7-O8 8° | 14.5 |

C=C[SiH2]CC(C)(C)C

| conformer | shape | relative energy (kJ/mol) |
| --- | --- | --- |
| 1 | C1-C2-Si3-C4 -117°; C2-Si3-C4-C5 -175°; Si3-C4-C5-C6 67° | 0.0 |
| 2 | C1-C2-Si3-C4 -116°; C2-Si3-C4-C5 -82°; Si3-C4-C5-C6 171° | 0.5 |
| 3 | C1-C2-Si3-C4 -128°; C2-Si3-C4-C5 72°; Si3-C4-C5-C6 62° | 0.9 |

C=Cc1conc1S(=O)(=O)c1ncnc(C#N)n1

| conformer | shape | relative energy (kJ/mol) |
| --- | --- | --- |
| 1 | C1-C2-C3-C4 -31°; N6-C7-S8-O9 -154°; C7-S8-C11-N12 -164° | 0.0 |
| 2 | C1-C2-C3-C4 -28°; N6-C7-S8-O9 -154°; C7-S8-C11-N12 8° | 2.8 |
| 3 | C1-C2-C3-C4 30°; N6-C7-S8-O9 24°; C7-S8-C11-N12 -19° | 2.9 |

C[C@]1(NS(=O)(=O)c2csnn2)CC[C@H]2CCC[C@@H]21

| conformer | shape | relative energy (kJ/mol) |
| --- | --- | --- |
| 1 | C1-C2-N3-S4 165°; C2-N3-S4-O5 37°; N3-S4-C7-C8 129° | 0.0 |
| 2 | C1-C2-N3-S4 -53°; C2-N3-S4-O5 -37°; N3-S4-C7-C8 -133° | 3.6 |
| 3 | C1-C2-N3-S4 72°; C2-N3-S4-O5 45°; N3-S4-C7-C8 128° | 4.0 |
| 4 | C1-C2-N3-S4 58°; C2-N3-S4-O5 -46°; N3-S4-C7-C8 -138° | 4.7 |
| 5 | C1-C2-N3-S4 144°; C2-N3-S4-O5 173°; N3-S4-C7-C8 -130° | 5.5 |

C[C@]1(NS(=O)(=O)c2csnn2)CC[C@@H]2CCC[C@@H]21

| conformer | shape | relative energy (kJ/mol) |
| --- | --- | --- |
| 1 | C1-C2-N3-S4 83°; C2-N3-S4-O5 -163°; N3-S4-C7-C8 -128° | 0.0 |
| 2 | C1-C2-N3-S4 -49°; C2-N3-S4-O5 -171°; N3-S4-C7-C8 -135° | 2.0 |
| 3 | C1-C2-N3-S4 75°; C2-N3-S4-O5 -22°; N3-S4-C7-C8 -123° | 5.9 |
| 4 | C1-C2-N3-S4 44°; C2-N3-S4-O5 173°; N3-S4-C7-C8 -127° | 11.7 |
| 5 | C1-C2-N3-S4 -33°; C2-N3-S4-O5 50°; N3-S4-C7-C8 -112° | 13.1 |